Computed proton affinities (isolated molecules, 298.15 K, from a machine-learned potential, ±0.5 kcal/mol)

**CC#CC1CCC(C(=O)OC)C1**

ion formed: atom; proton affinity (kcal/mol)
- CC#CC1CCC(C(=[OH+])OC)C1: O; 214.5
- CC#CC1CCC(C(=O)[OH+]C)C1: O; 193.5

**CC#CC1CCC(c2ccc(OC)cc2)C1**

- CC#CC1CCC(c2ccc([OH+]C)cc2)C1: O; 191.1

**CC(=O)C1CCC(C(C)(C)C)C1**

- CC(=[OH+])C1CCC(C(C)(C)C)C1: O; 205.8